## Enthalpies of isomers, computed (isolated molecules, 298.15 K)

### C7H11NO2 (±1.9 kJ/mol)

isomer: relative enthalpy (kJ/mol)
C#CCC/C(CCO)=N\O: 235
C#CCCN(C=O)COC: 123
C#CC/C(CCOC)=N/O: 284
C=C[C@@H]1CN(C=O)CCO1: 0
CC(=O)OCC#CCCN: 62

### C9H12O2 (±0.9 kJ/mol)

C=C[C@@H]1COC(=O)[C@H]1C(=C)C: 0
C=C[C@@H]1COC(=O)[C@@H]1C(=C)C: 5

### C16H23F3N2O2S (±1.4 kJ/mol)

CC(C)(C)[C@@H](CC(F)(F)F)c1nc(OC(=O)[C@H]2CCCSC2)c[nH]1: 0
CC(C)(C)[C@@H](CC(F)(F)F)c1nc(OC(=O)[C@@H]2CCCSC2)c[nH]1: 12

### C11H9ClS (±2 kJ/mol)

CSc1cccc2ccc(Cl)cc12: 6
CSc1ccc2cccc(Cl)c2c1: 0
CC#CCC(=S)c1ccc(Cl)cc1: 224
Cl[C@@H](c1ccccc1)c1cccs1: 50